## Calculated enthalpies of isomers (gas phase, 298.15 K)

### C17H26N4O2S (±0.3 kcal/mol)

isomer: relative enthalpy (kcal/mol)
CN1CC[C@@]2(C(=O)[C@@H](C(=O)Nc3ncsn3)C(C)(C)C)CCC[C@H]12: 14.0
CN1CC[C@@]2(C(=O)[C@H](C(=O)Nc3ncsn3)C(C)(C)C)CCC[C@H]12: 12.8
CN1CC[C@@]2(C(=O)[C@H](C(=O)Nc3ncsn3)C(C)(C)C)CCC[C@@H]12: 3.3
CN1CC[C@@]2(C(=O)[C@@H](C(=O)Nc3ncsn3)C(C)(C)C)CCC[C@@H]12: 0.0

### C4H6BF3O3 (±0.2 kcal/mol)

OB(O)[C@@H]1C[C@H]1OC(F)(F)F: 0.2
OB(O)[C@@H]1C[C@@H]1OC(F)(F)F: 0.0

### C12H14N2 (±0.6 kcal/mol)

NCc1c[nH]c2cc(C3CC3)ccc12: 20.9
CCc1nc2ccc(C3CC3)cc2[nH]1: 9.2
CCc1ccc2nc(C3CC3)[nH]c2c1: 8.2
C=Cc1nc2ccc(C(C)C)cc2[nH]1: 0.7
C=Cc1ccc2nc(C(C)C)[nH]c2c1: 0.0

### C5H7NOS2 (±0.4 kcal/mol)

C=C[C@@H](SC#N)[S@@](C)=O: 37.9
CSCOC(=S)CC#N: 13.5
CSc1cnc(SC)o1: 6.6
COc1csc(SC)n1: 6.3
COc1nc(SC)cs1: 4.9
OCCSc1cscn1: 0.9
CSc1csc(CO)n1: 0.0

### C12H13NO4 (±0.7 kcal/mol)

CC(C)C(=O)CC(=O)c1ccc([N+](=O)[O-])cc1: 73.1
COC(=O)CC(=O)O/N=C/c1ccc(C)cc1: 37.0
CCOc1ccc(NC)c2coc(C(=O)O)c12: 27.7
COC(=O)[C@@H](O)/C=C/C(=O)c1ccc(N)cc1: 19.7
N#Cc1ccc(C[C@@H](O)[C@H](O)CC(=O)O)cc1: 0.0

### C5H10BNO3 (±0.2 kcal/mol)

NC/C=C\[C@@H](C=O)B(O)O: 1.1
NC/C=C/[C@@H](C=O)B(O)O: 0.0

### C12H13FO2S (±0.3 kcal/mol)

C=C(CO/C=C\[S@@](C)=O)c1ccc(F)cc1: 1.5
C=C(CO/C=C/[S@@](C)=O)c1ccc(F)cc1: 0.0

### C13H22N2O3S2 (±0.3 kcal/mol)

O=C(CN[C@@H]1O[C@@H]2CNCC[C@H]2S1)[C@H]1COCCSC1: 2.9
O=C(CN[C@@H]1O[C@@H]2CNCC[C@@H]2S1)[C@@H]1COCCSC1: 1.8
O=C(CN[C@@H]1O[C@@H]2CNCC[C@@H]2S1)[C@H]1COCCSC1: 0.2
O=C(CN[C@@H]1O[C@@H]2CNCC[C@H]2S1)[C@@H]1COCCSC1: 0.0